# Conformers (computed, isolated molecules, atoms numbered as in the SMILES, hydrogens last, from a machine-learned potential, ±0.4 kJ/mol)

## O[C@H](c1ccccc1)[C@@H]1CCNC1

| conformer | shape | energy above the lowest (kJ/mol) |
| --- | --- | --- |
| 1 | H14-O1-C2-C3 149°; O1-C2-C3-C4 -17°; O1-C2-C9-C10 54°; hydrogen bond O1-H···N12 1.94 Å | 0.0 |
| 2 | H14-O1-C2-C3 -59°; O1-C2-C3-C4 -21°; O1-C2-C9-C10 61° | 11.0 |
| 3 | H14-O1-C2-C3 -53°; O1-C2-C3-C4 134°; O1-C2-C9-C10 -62° | 13.2 |
| 4 | H14-O1-C2-C3 -53°; O1-C2-C3-C4 -33°; O1-C2-C9-C10 -173° | 13.5 |
| 5 | H14-O1-C2-C3 -61°; O1-C2-C3-C4 159°; O1-C2-C9-C10 53° | 15.4 |

## O[C@H](c1ccccc1)[C@H]1CCNN1

| conformer | shape | energy above the lowest (kJ/mol) |
| --- | --- | --- |
| 1 | H14-O1-C2-C3 158°; O1-C2-C3-C4 139°; O1-C2-C9-C10 -166° | 0.0 |
| 2 | H14-O1-C2-C3 -46°; O1-C2-C3-C4 -41°; O1-C2-C9-C10 -60° | 7.9 |
| 3 | H14-O1-C2-C3 -58°; O1-C2-C3-C4 -29°; O1-C2-C9-C10 60° | 13.8 |
| 4 | H14-O1-C2-C3 -59°; O1-C2-C3-C4 -29°; O1-C2-C9-C10 62° | 14.2 |
| 5 | H14-O1-C2-C3 82°; O1-C2-C3-C4 170°; O1-C2-C9-C10 -60° | 15.0 |

## O[C@H](c1ccccc1)[C@H]1CNC[C@H]2CCCO[C@H]21

| conformer | shape | energy above the lowest (kJ/mol) |
| --- | --- | --- |
| 1 | H19-O1-C2-C3 81°; O1-C2-C3-C4 165°; O1-C2-C9-C10 -55°; hydrogen bond O1-H···O17 1.90 Å | 0.0 |
| 2 | H19-O1-C2-C3 -55°; O1-C2-C3-C4 -47°; O1-C2-C9-C10 178° | 8.5 |
| 3 | H19-O1-C2-C3 88°; O1-C2-C3-C4 -17°; O1-C2-C9-C10 -59°; hydrogen bond O1-H···O17 1.89 Å | 10.7 |
| 4 | H19-O1-C2-C3 91°; O1-C2-C3-C4 -18°; O1-C2-C9-C10 -60°; hydrogen bond O1-H···O17 1.87 Å | 12.6 |
| 5 | H19-O1-C2-C3 -52°; O1-C2-C3-C4 -49°; O1-C2-C9-C10 175° | 17.2 |

## O[C@H](c1ccccc1)[C@H]1CNC[C@@H]2CCCO[C@H]21

| conformer | shape | energy above the lowest (kJ/mol) |
| --- | --- | --- |
| 1 | H19-O1-C2-C3 166°; O1-C2-C3-C4 140°; O1-C2-C9-C10 170°; C2 on C9 axial; C14 on C13 equatorial; O17 on C18 equatorial; C12 on C13 equatorial; C9 on C18 equatorial; hydrogen bond O1-H···O17 1.87 Å | 0.0 |
| 2 | H19-O1-C2-C3 163°; O1-C2-C3-C4 167°; O1-C2-C9-C10 -60°; C2 on C9 axial; C14 on C13 equatorial; O17 on C18 equatorial; C12 on C13 equatorial; C9 on C18 equatorial; hydrogen bond O1-H···N11 1.91 Å | 10.5 |
| 3 | H19-O1-C2-C3 165°; O1-C2-C3-C4 -16°; O1-C2-C9-C10 -62°; C2 on C9 axial; C14 on C13 equatorial; O17 on C18 equatorial; C12 on C13 equatorial; C9 on C18 equatorial; hydrogen bond O1-H···N11 1.93 Å | 10.5 |
| 4 | H19-O1-C2-C3 91°; O1-C2-C3-C4 -177°; O1-C2-C9-C10 -130°; C2 on C9 axial; C14 on C13 equatorial; O17 on C18 equatorial; C12 on C13 equatorial; C9 on C18 equatorial; hydrogen bond O1-H···O17 1.87 Å | 20.7 |